**Computed conformers (isolated molecules, atoms numbered as in the SMILES, hydrogens last, machine-learned potential, ±0.4 kJ/mol)**

N#COC[C@H]1C[C@H]1O[C@H](c1ccccn1)C(F)(F)F:

conformer: shape | energy above the lowest (kJ/mol)
- 1: C2-O3-C4-C5 51°; O3-C4-C5-C6 -161°; C6-C7-O8-C9 -92°; C7-O8-C9-C10 -78°; O8-C9-C10-C11 -32° | 0.00
- 2: C2-O3-C4-C5 180°; O3-C4-C5-C6 -154°; C6-C7-O8-C9 154°; C7-O8-C9-C10 -138°; O8-C9-C10-C11 -36° | 2.85
- 3: C2-O3-C4-C5 -69°; O3-C4-C5-C6 84°; C6-C7-O8-C9 151°; C7-O8-C9-C10 -133°; O8-C9-C10-C11 -43° | 8.61
- 4: C2-O3-C4-C5 -180°; O3-C4-C5-C6 78°; C6-C7-O8-C9 150°; C7-O8-C9-C10 -129°; O8-C9-C10-C11 -48° | 10.32
- 5: C2-O3-C4-C5 176°; O3-C4-C5-C6 78°; C6-C7-O8-C9 -80°; C7-O8-C9-C10 -76°; O8-C9-C10-C11 -39° | 10.42

N#COC[C@H]1C[C@@H]1O[C@@H](c1ccccn1)C(F)(F)F:

- 1: C2-O3-C4-C5 -71°; O3-C4-C5-C6 -151°; C6-C7-O8-C9 -157°; C7-O8-C9-C10 86°; O8-C9-C10-C11 42° | 0.00
- 2: C2-O3-C4-C5 -76°; O3-C4-C5-C6 -157°; C6-C7-O8-C9 -170°; C7-O8-C9-C10 71°; O8-C9-C10-C11 49° | 0.92
- 3: C2-O3-C4-C5 69°; O3-C4-C5-C6 90°; C6-C7-O8-C9 -151°; C7-O8-C9-C10 76°; O8-C9-C10-C11 62° | 0.97
- 4: C2-O3-C4-C5 -67°; O3-C4-C5-C6 83°; C6-C7-O8-C9 -146°; C7-O8-C9-C10 142°; O8-C9-C10-C11 35° | 6.20
- 5: C2-O3-C4-C5 -73°; O3-C4-C5-C6 -150°; C6-C7-O8-C9 -159°; C7-O8-C9-C10 79°; O8-C9-C10-C11 -146° | 7.39

N#COCC[C@]1(Br)CN(C(N)=O)CO[C@H]1[N+](=O)[O-]:

- 1: C2-O3-C4-C5 -177°; O3-C4-C5-C6 -167°; C4-C5-C6-Br7 -49°; C8-N9-C10-N11 -176°; N9-C10-N11-H25 -34° | 0.00
- 2: C2-O3-C4-C5 -72°; O3-C4-C5-C6 -79°; C4-C5-C6-Br7 -61°; C8-N9-C10-N11 26°; N9-C10-N11-H25 169° | 0.17
- 3: C2-O3-C4-C5 -73°; O3-C4-C5-C6 180°; C4-C5-C6-Br7 -58°; C8-N9-C10-N11 -178°; N9-C10-N11-H25 -35° | 0.68
- 4: C2-O3-C4-C5 54°; O3-C4-C5-C6 84°; C4-C5-C6-Br7 -48°; C8-N9-C10-N11 31°; N9-C10-N11-H25 169° | 2.55
- 5: C2-O3-C4-C5 -179°; O3-C4-C5-C6 84°; C4-C5-C6-Br7 69°; C8-N9-C10-N11 179°; N9-C10-N11-H25 170° | 6.76

N#COCCCCS(=O)(=O)c1coc(B(O)O)c1:

- 1: C2-O3-C4-C5 -111°; O3-C4-C5-C6 66°; C4-C5-C6-C7 65°; C5-C6-C7-S8 175°; C6-C7-S8-O9 175°; hydrogen bond O16-H···N1 2.06 Å | 0.00
- 2: C2-O3-C4-C5 178°; O3-C4-C5-C6 -64°; C4-C5-C6-C7 179°; C5-C6-C7-S8 177°; C6-C7-S8-O9 179° | 7.15
- 3: C2-O3-C4-C5 -58°; O3-C4-C5-C6 -58°; C4-C5-C6-C7 -178°; C5-C6-C7-S8 80°; C6-C7-S8-O9 -176° | 17.10
- 4: C2-O3-C4-C5 -57°; O3-C4-C5-C6 -57°; C4-C5-C6-C7 -176°; C5-C6-C7-S8 81°; C6-C7-S8-O9 -177° | 21.33
- 5: C2-O3-C4-C5 -180°; O3-C4-C5-C6 -179°; C4-C5-C6-C7 -179°; C5-C6-C7-S8 -177°; C6-C7-S8-O9 -63° | 26.86

N#COCCc1[nH]nnc1F:

- 1: C2-O3-C4-C5 39°; O3-C4-C5-C6 57°; C4-C5-C6-N7 -89° | 0.00
- 2: C2-O3-C4-C5 -51°; O3-C4-C5-C6 98°; C4-C5-C6-N7 -75°; hydrogen bond N7-H···N1 2.10 Å | 3.88
- 3: C2-O3-C4-C5 180°; O3-C4-C5-C6 65°; C4-C5-C6-N7 -60° | 6.67
- 4: C2-O3-C4-C5 -67°; O3-C4-C5-C6 -180°; C4-C5-C6-N7 -107° | 10.69
- 5: C2-O3-C4-C5 176°; O3-C4-C5-C6 179°; C4-C5-C6-N7 101° | 14.57

N#COCCc1cccc(/C=N/O)c1S:

- 1: C2-O3-C4-C5 -58°; O3-C4-C5-C6 -60°; C4-C5-C6-C7 98°; C9-C10-C11-N12 180°; C11-N12-O13-H24 180° | 0.00
- 2: C2-O3-C4-C5 -92°; O3-C4-C5-C6 65°; C4-C5-C6-C7 -98°; C9-C10-C11-N12 -180°; C11-N12-O13-H24 180° | 4.64
- 3: C2-O3-C4-C5 178°; O3-C4-C5-C6 -66°; C4-C5-C6-C7 97°; C9-C10-C11-N12 -180°; C11-N12-O13-H24 -180° | 4.82
- 4: C2-O3-C4-C5 -68°; O3-C4-C5-C6 -180°; C4-C5-C6-C7 95°; C9-C10-C11-N12 -180°; C11-N12-O13-H24 180° | 5.20
- 5: C2-O3-C4-C5 -180°; O3-C4-C5-C6 -71°; C4-C5-C6-C7 4°; C9-C10-C11-N12 -179°; C11-N12-O13-H24 -180° | 11.06